## Tautomers (calculated, gas phase, 298.15 K, from a machine-learned potential, ±0.03 eV)

| tautomer A | tautomer B | ΔH (A to B) (eV) | ΔG (A to B) (eV) |
| --- | --- | --- | --- |
| C=C(O)Oc1c[nH]c2cc(CN)ccc12 | CC(=O)Oc1c[nH]c2cc(CN)ccc12 | -1.207 | -1.211 |
| C=C(O)Oc1c[nH]c2cc(Cl)ccc12 | CC(=O)Oc1c[nH]c2cc(Cl)ccc12 | -1.207 | -1.218 |
| C=C(O)Oc1c[nH]c2cc(N(C)C)ccc12 | CC(=O)Oc1c[nH]c2cc(N(C)C)ccc12 | -1.187 | -1.189 |
| C=C(O)Oc1c[nH]c2cc(N)ccc12 | CC(=O)Oc1c[nH]c2cc(N)ccc12 | -1.178 | -1.196 |
| CC(=O)OC1=CN=C2C=C(O)C=CC12 | CC(=O)Oc1c[nH]c2cc(O)ccc12 | -1.564 | -1.566 |
| C=C(O)Oc1c[nH]c2c1=CCC(=O)C=2 | CC(=O)Oc1c[nH]c2cc(O)ccc12 | -2.028 | -2.001 |
| CC(=O)Oc1c[nH]c2c1=CCC(=O)C=2 | CC(=O)Oc1c[nH]c2cc(O)ccc12 | -0.903 | -0.863 |
| C=C(O)Oc1c[nH]c2cc(O)ccc12 | CC(=O)Oc1c[nH]c2cc(O)ccc12 | -1.098 | -1.113 |
| C=C(O)Oc1c[nH]c2cc(S(C)(=O)=O)ccc12 | CC(=O)Oc1c[nH]c2cc(S(C)(=O)=O)ccc12 | -1.115 | -1.131 |
| C=C(O)Oc1c[nH]c2cc([N+](=O)[O-])ccc12 | CC(=O)Oc1c[nH]c2cc([N+](=O)[O-])ccc12 | -1.212 | -1.226 |
| C=C(O)Oc1ccc2c(Br)c[nH]c2c1 | CC(=O)Oc1ccc2c(Br)c[nH]c2c1 | -1.049 | -1.069 |